Conformers, computed (isolated molecules, atoms numbered as in the SMILES, hydrogens last, ±0.004 eV)

N[C@@]12SC[C@@H](/C=N\O)[C@]1(Cl)N[C@@](CO)(C(=O)C=O)[C@H]2/C=N/O:

conformer: shape | ΔE (eV)
- 1: H23-N1-C2-S3 57°; C4-C5-C6-N7 -137°; C6-N7-O8-H29 176°; N11-C12-C13-O14 -56°; C12-C13-O14-H33 53°; hydrogen bond N1-H···N21 2.20 Å; hydrogen bond N11-H···O16 2.16 Å; hydrogen bond O14-H···O8 2.16 Å | 0.000
- 2: H23-N1-C2-S3 63°; C4-C5-C6-N7 -148°; C6-N7-O8-H29 175°; N11-C12-C13-O14 -66°; C12-C13-O14-H33 65°; hydrogen bond N1-H···N21 2.16 Å; hydrogen bond O14-H···O8 2.03 Å | 0.150
- 3: H23-N1-C2-S3 -174°; C4-C5-C6-N7 -147°; C6-N7-O8-H29 175°; N11-C12-C13-O14 -63°; C12-C13-O14-H33 75°; hydrogen bond N1-H···O16 2.05 Å; hydrogen bond O14-H···O8 1.92 Å | 0.192
- 4: H23-N1-C2-S3 58°; C4-C5-C6-N7 -78°; C6-N7-O8-H29 -177°; N11-C12-C13-O14 -152°; C12-C13-O14-H33 -68°; hydrogen bond N11-H···O16 2.06 Å; hydrogen bond O14-H···O18 1.93 Å | 0.286
- 5: H23-N1-C2-S3 60°; C4-C5-C6-N7 -85°; C6-N7-O8-H29 -179°; N11-C12-C13-O14 -175°; C12-C13-O14-H33 -53°; hydrogen bond O14-H···O16 2.11 Å | 0.330

N[C@@]12SC[C@@H](/C=N\O)[C@]1(Cl)N[C@](CO)(C(=O)C=O)[C@@H]2/C=N/O:

- 1: H23-N1-C2-S3 173°; C4-C5-C6-N7 -76°; C6-N7-O8-H29 -177°; N11-C12-C13-O14 54°; C12-C13-O14-H33 -51°; hydrogen bond N11-H···O18 2.08 Å | 0.000
- 2: H23-N1-C2-S3 61°; C4-C5-C6-N7 -77°; C6-N7-O8-H29 -177°; N11-C12-C13-O14 168°; C12-C13-O14-H33 57°; hydrogen bond N11-H···O18 2.10 Å; hydrogen bond O14-H···O16 2.09 Å | 0.016
- 3: H23-N1-C2-S3 -45°; C4-C5-C6-N7 -140°; C6-N7-O8-H29 180°; N11-C12-C13-O14 -61°; C12-C13-O14-H33 -88°; hydrogen bond O14-H···O18 2.02 Å | 0.044
- 4: H23-N1-C2-S3 57°; C4-C5-C6-N7 -75°; C6-N7-O8-H29 -177°; N11-C12-C13-O14 167°; C12-C13-O14-H33 54°; hydrogen bond N11-H···O18 2.09 Å; hydrogen bond O14-H···O16 2.10 Å | 0.094
- 5: H23-N1-C2-S3 -63°; C4-C5-C6-N7 -87°; C6-N7-O8-H29 -178°; N11-C12-C13-O14 47°; C12-C13-O14-H33 -53°; hydrogen bond N1-H···O14 2.12 Å; hydrogen bond N11-H···O16 2.14 Å; hydrogen bond O14-H···N11 2.19 Å | 0.100

O=CCBCF:

- 1: O1-C2-C3-B4 -117°; C2-C3-B4-C5 157°; C3-B4-C5-F6 0° | 0.000
- 2: O1-C2-C3-B4 106°; C2-C3-B4-C5 56°; C3-B4-C5-F6 3° | 0.026
- 3: O1-C2-C3-B4 108°; C2-C3-B4-C5 45°; C3-B4-C5-F6 2° | 0.029
- 4: O1-C2-C3-B4 83°; C2-C3-B4-C5 151°; C3-B4-C5-F6 174° | 0.113
- 5: O1-C2-C3-B4 -180°; C2-C3-B4-C5 179°; C3-B4-C5-F6 0° | 0.117

12
O=CCBCF conformer 1, 0.000 eV
O 0.1942 -2.1948 2.0218
C -0.3353 -1.1530 1.7229
C -0.5393 -0.6854 0.3174
B 0.2182 0.6359 -0.0154
C 0.5873 1.0308 -1.4752
F 0.1807 0.1076 -2.4364
H -0.6811 -0.4559 2.5084
H -0.3620 -1.4819 -0.4024
H -1.5923 -0.3741 0.2155
H 0.5070 1.4152 0.8410
H 1.6721 1.1555 -1.5628
H 0.1505 2.0003 -1.7348

12
O=CCBCF conformer 2, 0.026 eV
O -0.1333 2.3811 1.3391
C -0.0927 1.6871 0.3525
C 0.9734 0.6447 0.1237
B 0.4149 -0.8042 0.3310
C -0.8115 -1.3479 -0.4612
F -1.3295 -0.4567 -1.4059
H -0.8584 1.7725 -0.4330
H 1.2520 0.7016 -0.9365
H 1.8331 0.8699 0.7484
H 0.9174 -1.5628 1.1001
H -1.6201 -1.6145 0.2277
H -0.5453 -2.2707 -0.9860

12
O=CCBCF conformer 3, 0.029 eV
O -0.8252 1.8390 1.8526
C -0.7558 1.3783 0.7383
C 0.5534 1.0353 0.0794
B 0.8333 -0.4997 -0.0532
C -0.2208 -1.5417 -0.5321
F -1.4608 -1.0057 -0.8887
H -1.6640 1.1726 0.1541
H 1.3589 1.5695 0.5769
H 0.4935 1.3747 -0.9656
H 1.9163 -0.9400 0.1791
H -0.3897 -2.2859 0.2539
H 0.1609 -2.0965 -1.3947

12
O=CCBCF conformer 4, 0.113 eV
O -1.6543 2.2272 -0.9889
C -1.6521 1.0440 -0.7540
C -0.4286 0.1794 -0.8069
B 0.4350 0.2151 0.5046
C 1.2672 -1.0475 0.8814
F 2.0995 -0.8812 1.9826
H -2.5863 0.5353 -0.4553
H 0.2521 0.6232 -1.5464
H -0.6739 -0.8333 -1.1305
H 0.4757 1.1960 1.1731
H 1.8837 -1.3823 0.0406
H 0.5821 -1.8759 1.0998